## Deprotonation enthalpies, calculated (gas phase, 298.15 K, from a machine-learned potential, ±0.5 kcal/mol)

### C=CCNC(=O)C(N)C(C)(C)C

ion formed,atom,deprotonation enthalpy (kcal/mol)
C=CC[N-]C(=O)C(N)C(C)(C)C,N,352.5
C=CCNC(=O)[C-](N)C(C)(C)C,C,375.1

### C=CCNC(=O)C(N)C(F)(F)F

ion formed,atom,deprotonation enthalpy (kcal/mol)
C=CC[N-]C(=O)C(N)C(F)(F)F,N,345.6
C=CCNC(=O)[C-](N)C(F)(F)F,C,356.9
C=CCNC(=O)C([NH-])C(F)(F)F,N,364.9

### C=CCNC(=O)C(N)C1CC1

ion formed,atom,deprotonation enthalpy (kcal/mol)
C=CC[N-]C(=O)C(N)C1CC1,N,354.1
C=CCNC(=O)[C-](N)C1CC1,C,374.0
C=CCNC(=O)C([NH-])C1CC1,N,374.8

### C=CCNC(=O)C(N)C=C

ion formed,atom,deprotonation enthalpy (kcal/mol)
C=CC[N-]C(=O)C(N)C=C,N,354.3
C=CCNC(=O)[C-](N)C=C,C,356.5
C=CCNC(=O)C([NH-])C=C,N,375.4

### C=CCNC(=O)C(N)CO

ion formed,atom,deprotonation enthalpy (kcal/mol)
C=CC[N-]C(=O)C(N)CO,N,351.0
C=CCNC(=O)C([NH-])CO,N,368.1
C=CCNC(=O)[C-](N)CO,C,368.5

### C=CCNC(=O)C(N)Cc1ccccc1

ion formed,atom,deprotonation enthalpy (kcal/mol)
C=CC[N-]C(=O)C(N)Cc1ccccc1,N,353.1
C=CCNC(=O)[C-](N)Cc1ccccc1,C,370.8
C=CCNC(=O)C([NH-])Cc1ccccc1,N,373.8

### C=CCNC(=O)C(N)Cl

ion formed,atom,deprotonation enthalpy (kcal/mol)
C=CC[N-]C(=O)C(N)Cl,N,346.6
C=CCNC(=O)[C-](N)Cl,C,369.0

### C=CCNC(=O)C(N)F

ion formed,atom,deprotonation enthalpy (kcal/mol)
C=CC[N-]C(=O)C(N)F,N,350.0
C=CCNC(=O)[C-](N)F,C,377.2

### C=CCNC(=O)C(N)N

ion formed,atom,deprotonation enthalpy (kcal/mol)
C=CC[N-]C(=O)C(N)N,N,354.1
C=CCNC(=O)C([NH-])N,N,375.3
C=CCNC(=O)[C-](N)N,C,377.0

### C=CCNC(=O)C(N)N(C)C

ion formed,atom,deprotonation enthalpy (kcal/mol)
C=CC[N-]C(=O)C(N)N(C)C,N,353.9
C=CCNC(=O)[C-](N)N(C)C,C,374.6
C=CCNC(=O)C([NH-])N(C)C,N,376.5

### C=CCNC(=O)C(N)O

ion formed,atom,deprotonation enthalpy (kcal/mol)
C=CC[N-]C(=O)C(N)O,N,350.2
C=CCNC(=O)C(N)[O-],O,358.7
C=CCNC(=O)C([NH-])O,N,373.8
C=CCNC(=O)[C-](N)O,C,376.9

### C=CCNC(=O)C(N)OC(C)=O

ion formed,atom,deprotonation enthalpy (kcal/mol)
C=CC[N-]C(=O)C(N)OC(C)=O,N,352.8
C=CCNC(=O)C(N)OC([CH2-])=O,C,360.7
C=CCNC(=O)[C-](N)OC(C)=O,C,373.4